Electron affinities of radicals (computed, gas phase, 298.15 K, machine-learned potential, ±0.02 eV)

radical,anion,electron affinity (eV)
CCC1=CC=C(C)[N]1,CCc1ccc(C)[n-]1,1.900
CCC1=CC=C(Cl)[N]1,CCc1ccc(Cl)[n-]1,2.324